Effects of one substituent (calculated, isolated molecules, 298.15 K, ±2 kJ/mol):

Bond dissociation enthalpy:

substituent,molecule,product,bond dissociation enthalpy (kJ/mol)
bromo,BrCCCOc1ccccc1,BrC[CH]COc1ccccc1 + [H],410
tert-butyl,CC(C)(C)CCCOc1ccccc1,CC(C)(C)C[CH]COc1ccccc1 + [H],418
H,CCCOc1ccccc1,C[CH]COc1ccccc1 + [H],419
amino,NCCCOc1ccccc1,NC[CH]COc1ccccc1 + [H],420
chloromethyl,ClCCCCOc1ccccc1,ClCC[CH]COc1ccccc1 + [H],423
hydroxy,OCCCOc1ccccc1,OC[CH]COc1ccccc1 + [H],423

substituent,molecule,product,bond dissociation enthalpy (kJ/mol)
bromo,CC(C)CCC(C)Br,[CH2]C(Br)CCC(C)C + [H],418
methylthio,CSC(C)CCC(C)C,[CH2]C(CCC(C)C)SC + [H],421
mercapto,CC(C)CCC(C)S,[CH2]C(S)CCC(C)C + [H],421
methylsulfonyl,CC(C)CCC(C)S(C)(=O)=O,[CH2]C(CCC(C)C)S(C)(=O)=O + [H],421
acetyl,CC(=O)C(C)CCC(C)C,[CH2]C(CCC(C)C)C(C)=O + [H],423
aminomethyl,CC(C)CCC(C)CN,[CH2]C(CN)CCC(C)C + [H],424
H,CCCCC(C)C,[CH2]CCCC(C)C + [H],424
hydroxymethyl,CC(C)CCC(C)CO,[CH2]C(CO)CCC(C)C + [H],424
chloro,CC(C)CCC(C)Cl,[CH2]C(Cl)CCC(C)C + [H],425
benzyl,CC(C)CCC(C)Cc1ccccc1,[CH2]C(CCC(C)C)Cc1ccccc1 + [H],426
cyclopropyl,CC(C)CCC(C)C1CC1,[CH2]C(CCC(C)C)C1CC1 + [H],426
vinyl,C=CC(C)CCC(C)C,[CH2]C(C=C)CCC(C)C + [H],427
methoxycarbonyl,COC(=O)C(C)CCC(C)C,[CH2]C(CCC(C)C)C(=O)OC + [H],427
dimethoxyphosphoryloxy,COP(=O)(OC)OC(C)CCC(C)C,[CH2]C(CCC(C)C)OP(=O)(OC)OC + [H],429
trifluoromethyl,CC(C)CCC(C)C(F)(F)F,[CH2]C(CCC(C)C)C(F)(F)F + [H],429
carboxy,CC(C)CCC(C)C(=O)O,[CH2]C(CCC(C)C)C(=O)O + [H],429
acetoxy,CC(=O)OC(C)CCC(C)C,[CH2]C(CCC(C)C)OC(C)=O + [H],431
nitro,CC(C)CCC(C)[N+](=O)[O-],[CH2]C(CCC(C)C)[N+](=O)[O-] + [H],431
ethynyl,C#CC(C)CCC(C)C,C#CC([CH2])CCC(C)C + [H],432
fluoro,CC(C)CCC(C)F,[CH2]C(F)CCC(C)C + [H],432

Deprotonation enthalpy:

substituent,molecule,product,deprotonation enthalpy (kJ/mol)
nitro,O=[N+]([O-])c1ccc(Br)[nH]1,O=[N+]([O-])c1ccc(Br)[n-]1,1362
cyano,N#Cc1ccc(Br)[nH]1,N#Cc1ccc(Br)[n-]1,1371
trifluoromethyl,FC(F)(F)c1ccc(Br)[nH]1,FC(F)(F)c1ccc(Br)[n-]1,1390
formyl,O=Cc1ccc(Br)[nH]1,O=Cc1ccc(Br)[n-]1,1395
acetoxy,CC(=O)Oc1ccc(Br)[nH]1,CC(=O)Oc1ccc(Br)[n-]1,1402
bromo,Brc1ccc(Br)[nH]1,Brc1ccc(Br)[n-]1,1403
acetyl,CC(=O)c1ccc(Br)[nH]1,CC(=O)c1ccc(Br)[n-]1,1403
chloro,Clc1ccc(Br)[nH]1,Clc1ccc(Br)[n-]1,1406
fluoro,Fc1ccc(Br)[nH]1,Fc1ccc(Br)[n-]1,1407
acetamido,CC(=O)Nc1ccc(Br)[nH]1,CC(=O)Nc1ccc(Br)[n-]1,1416
ethynyl,C#Cc1ccc(Br)[nH]1,C#Cc1ccc(Br)[n-]1,1417
hydroxymethyl,OCc1ccc(Br)[nH]1,OCc1ccc(Br)[n-]1,1422
hydroxy,Oc1ccc(Br)[nH]1,Oc1ccc(Br)[n-]1,1425
methoxy,COc1ccc(Br)[nH]1,COc1ccc(Br)[n-]1,1435
benzyl,Brc1ccc(Cc2ccccc2)[nH]1,Brc1ccc(Cc2ccccc2)[n-]1,1435
aminomethyl,NCc1ccc(Br)[nH]1,NCc1ccc(Br)[n-]1,1438
tert-butyl,CC(C)(C)c1ccc(Br)[nH]1,CC(C)(C)c1ccc(Br)[n-]1,1440
amino,Nc1ccc(Br)[nH]1,Nc1ccc(Br)[n-]1,1445
H,Brc1ccc[nH]1,Brc1ccc[n-]1,1449
methyl,Cc1ccc(Br)[nH]1,Cc1ccc(Br)[n-]1,1452